## Enthalpies of homolysis, calculated (isolated molecules, 298.15 K, some bonds left out, from a machine-learned potential, ±0.02 eV)

### CCC(C)P(C)C

bond: radicals formed, enthalpy of homolysis (eV)
C-P: C[CH]CC + C[P]C, 3.017
C-P: CCC(C)[P]C + [CH3], 3.207
C-C: [CH2]C + C[CH]P(C)C, 3.572
C-C: CC[CH]P(C)C + [CH3], 3.619
C-C: [CH3] + [CH2]C(C)P(C)C, 3.779
C-H: CC[C](C)P(C)C + [H], 4.062
C-H: C[CH]C(C)P(C)C + [H], 4.203
C-H: [CH2]P(C)C(C)CC + [H], 4.212
C-H: [CH2]C(CC)P(C)C + [H], 4.302
C-H: [CH2]CC(C)P(C)C + [H], 4.394

### CSCC(=O)F

C-S: C[S] + [CH2]C(=O)F, 2.914
C-S: [CH3] + O=C(F)C[S], 3.281
C-H: CS[CH]C(=O)F + [H], 3.640
C-C: [CH2]SC + O=[C]F, 3.766
C-H: [CH2]SCC(=O)F + [H], 4.125
C-F: CSC[C]=O + [F], 5.201

### C1CCC2CCCC2C1

C-H: C1CCC2CCC[C]2C1 + [H], 4.110
C-H: [CH]1CC2CCCCC2C1 + [H], 4.183
C-H: [CH]1CCC2CCCCC12 + [H], 4.208
C-H: [CH]1CCC2CCCC2C1 + [H], 4.286
C-H: [CH]1CCCC2CCCC12 + [H], 4.291

### CCC=CC=CCCO

C-C: [CH2]C=CC=CCC + [CH2]O, 2.943
C-C: [CH3] + [CH2]C=CC=CCCO, 3.031
C-H: CCC=CC=C[CH]CO + [H], 3.513
C-H: CCC=CC=CC[CH]O + [H], 4.114
C-O: [CH2]CC=CC=CCC + [OH], 4.147
C-C: [CH2]C + [CH]=CC=CCCO, 4.396
C-H: [CH2]CC=CC=CCCO + [H], 4.410
C-H: CCC=[C]C=CCCO + [H], 4.452
C-H: CCC=C[C]=CCCO + [H], 4.459
C-C: [CH]=CC=CCC + [CH2]CO, 4.471
O-H: CCC=CC=CCC[O] + [H], 4.604
C-H: CC[C]=CC=CCCO + [H], 4.725
C-H: CCC=CC=[C]CCO + [H], 4.726
C-C: [CH]=CCC + [CH]=CCCO, 5.095

### FC(F)PCS

C-P: FC(F)[PH] + [CH2]S, 2.899
C-P: F[CH]F + [PH]CS, 3.036
C-S: [CH2]PC(F)F + [SH], 3.046
P-H: FC(F)[P]CS + [H], 3.517
S-H: FC(F)PC[S] + [H], 3.700
C-H: FC(F)P[CH]S + [H], 3.906
C-H: F[C](F)PCS + [H], 4.199
C-F: [F] + F[CH]PCS, 4.906

### NS(=O)(=O)c1cncs1

N-S: [NH2] + O=[S](=O)c1cncs1, 3.379
C-S: N[S](=O)=O + [c]1cncs1, 3.779
N-H: [NH]S(=O)(=O)c1cncs1 + [H], 4.621
C-H: NS(=O)(=O)c1cn[c]s1 + [H], 4.842
C-H: NS(=O)(=O)c1[c]ncs1 + [H], 5.039